Calculated enthalpies of homolysis (isolated molecules, 298.15 K, ±0.02 eV)

CC(=O)N1CC1C=O

| bond | radicals formed | enthalpy of homolysis (eV) |
| --- | --- | --- |
| C-C | [CH3] (methyl radical) + O=[C]N1CC1C=O | 3.904 |
| C-N | C[C]=O (acetyl radical) + O=CC1C[N]1 | 3.606 |
| C-C | CC(=O)N1[CH]C1 + [CH]=O (formyl radical) | 3.847 |
| C-H | [CH2]C(=O)N1CC1C=O + [H] (hydrogen atom) | 4.225 |
| C-H | CC(=O)N1[CH]C1C=O + [H] (hydrogen atom) | 4.569 |
| C-H | CC(=O)N1C[C]1C=O + [H] (hydrogen atom) | 4.275 |
| C-H | CC(=O)N1CC1[C]=O + [H] (hydrogen atom) | 3.902 |

CC(=O)N1CC1CN

| bond | radicals formed | enthalpy of homolysis (eV) |
| --- | --- | --- |
| C-C | [CH3] (methyl radical) + NCC1CN1[C]=O | 3.892 |
| C-N | C[C]=O (acetyl radical) + NCC1C[N]1 | 3.687 |
| C-C | CC(=O)N1[CH]C1 + [CH2]N | 3.932 |
| C-N | [CH2]C1CN1C(C)=O + [NH2] (amino radical) | 3.682 |
| C-H | [CH2]C(=O)N1CC1CN + [H] (hydrogen atom) | 4.228 |
| C-H | CC(=O)N1[CH]C1CN + [H] (hydrogen atom) | 4.694 |
| C-H | CC(=O)N1C[C]1CN + [H] (hydrogen atom) | 4.547 |
| C-H | CC(=O)N1CC1[CH]N + [H] (hydrogen atom) | 3.926 |
| N-H | CC(=O)N1CC1C[NH] + [H] (hydrogen atom) | 4.410 |

CC(=O)NN1CC1

| bond | radicals formed | enthalpy of homolysis (eV) |
| --- | --- | --- |
| C-C | [CH3] (methyl radical) + O=[C]NN1CC1 | 3.751 |
| C-N | C[C]=O (acetyl radical) + [NH]N1CC1 | 3.456 |
| N-N | CC([NH])=O + C1C[N]1 | 2.874 |
| C-H | [CH2]C(=O)NN1CC1 + [H] (hydrogen atom) | 4.253 |
| N-H | CC(=O)[N]N1CC1 + [H] (hydrogen atom) | 3.830 |
| C-H | CC(=O)NN1[CH]C1 + [H] (hydrogen atom) | 4.584 |

CC(=O)NN1CC1CO

| bond | radicals formed | enthalpy of homolysis (eV) |
| --- | --- | --- |
| C-C | [CH3] (methyl radical) + O=[C]NN1CC1CO | 3.887 |
| C-N | C[C]=O (acetyl radical) + [NH]N1CC1CO | 3.551 |
| N-N | CC([NH])=O + OCC1C[N]1 | 3.059 |
| C-C | CC(=O)NN1[CH]C1 + [CH2]O | 4.261 |
| C-O | [CH2]C1CN1NC(C)=O + [OH] (hydroxyl radical) | 4.150 |
| C-H | [CH2]C(=O)NN1CC1CO + [H] (hydrogen atom) | 4.321 |
| N-H | CC(=O)[N]N1CC1CO + [H] (hydrogen atom) | 3.846 |
| C-H | CC(=O)NN1[CH]C1CO + [H] (hydrogen atom) | 4.593 |
| C-H | CC(=O)NN1C[C]1CO + [H] (hydrogen atom) | 4.621 |
| C-H | CC(=O)NN1CC1[CH]O + [H] (hydrogen atom) | 4.048 |
| O-H | CC(=O)NN1CC1C[O] + [H] (hydrogen atom) | 4.710 |

CC(C)C1CN1O

| bond | radicals formed | enthalpy of homolysis (eV) |
| --- | --- | --- |
| C-C | [CH3] (methyl radical) + C[CH]C1CN1O | 3.756 |
| C-C | C[CH]C (isopropyl radical) + ON1[CH]C1 | 4.135 |
| N-O | CC(C)C1C[N]1 + [OH] (hydroxyl radical) | 2.631 |
| C-H | [CH2]C(C)C1CN1O + [H] (hydrogen atom) | 4.420 |
| C-H | C[C](C)C1CN1O + [H] (hydrogen atom) | 4.149 |
| C-H | CC(C)[C]1CN1O + [H] (hydrogen atom) | 4.487 |
| C-H | CC(C)C1[CH]N1O + [H] (hydrogen atom) | 4.544 |
| O-H | CC(C)C1CN1[O] + [H] (hydrogen atom) | 3.739 |

CC(C)N1CC1

| bond | radicals formed | enthalpy of homolysis (eV) |
| --- | --- | --- |
| C-C | [CH3] (methyl radical) + C[CH]N1CC1 | 3.748 |
| C-N | C[CH]C (isopropyl radical) + C1C[N]1 | 3.472 |
| C-H | [CH2]C(C)N1CC1 + [H] (hydrogen atom) | 4.454 |
| C-H | C[C](C)N1CC1 + [H] (hydrogen atom) | 4.077 |
| C-H | CC(C)N1[CH]C1 + [H] (hydrogen atom) | 4.536 |